# Reaction enthalpies from bond strengths, calculated (isolated molecules, 298.15 K, bond dissociation enthalpies in kJ/mol, from a machine-learned potential, ±3 kJ/mol)

NC(=O)c1ccc([N+](=O)[O-])cc1CO + CCl -> Cc1cc([N+](=O)[O-])ccc1C(N)=O + OCCl
Broken: C-C in NC(=O)c1ccc([N+](=O)[O-])cc1CO 418.7, C-Cl in CCl 349.7
Formed: C-C in Cc1cc([N+](=O)[O-])ccc1C(N)=O 424.9, C-Cl in OCCl 348.1
ΔH = 768.4 - 773.0 = -4.6 kJ/mol